# Reaction energies, computed (gas phase, 298.15 K, from a machine-learned potential, ±0.5 kcal/mol)

{"reaction": "C#CCNC + methane (C) = acetylene (C#C) + CCNC", "type": "exchange of groups with methane", "reaction_enthalpy_kcal_per_mol": 5.8}
{"reaction": "C#CCNC + hydrogen ([H][H]) = C=CCNC", "type": "hydrogenation of the C#C bond to C=C", "reaction_enthalpy_kcal_per_mol": -40.8}
{"reaction": "C#CCNC + methane (C) = propyne (C#CC) + dimethylamine (CNC)", "type": "exchange of groups with methane", "reaction_enthalpy_kcal_per_mol": 2.6}
{"reaction": "C#CCNC + chlorine (ClCl) = C#CC(Cl)NC + hydrogen chloride (Cl)", "type": "chlorination of a saturated carbon", "reaction_enthalpy_kcal_per_mol": -31.6}
{"reaction": "C#CCNC + chlorine (ClCl) = C#CCNCCl + hydrogen chloride (Cl)", "type": "chlorination of a saturated carbon", "reaction_enthalpy_kcal_per_mol": -33.2}
{"reaction": "NCCNCC(N)=O + water (O) = ammonia (N) + NCCNCC(=O)O", "type": "hydrolysis of the C(=O)-N bond", "reaction_enthalpy_kcal_per_mol": 1.7}
{"reaction": "NCCNCC(N)=O + chlorine (ClCl) = NC(=O)CNCC(N)Cl + hydrogen chloride (Cl)", "type": "chlorination of a saturated carbon", "reaction_enthalpy_kcal_per_mol": -35.8}
{"reaction": "NCCNCC(N)=O + methane (C) = CCNCC(N)=O + methylamine (CN)", "type": "exchange of groups with methane", "reaction_enthalpy_kcal_per_mol": 5.3}
{"reaction": "NCCNCC(N)=O + methane (C) = CCNCCN + formamide (NC=O)", "type": "exchange of groups with methane", "reaction_enthalpy_kcal_per_mol": 10.0}
{"reaction": "NCCNCC(N)=O + chlorine (ClCl) = NCCNC(Cl)C(N)=O + hydrogen chloride (Cl)", "type": "chlorination of a saturated carbon", "reaction_enthalpy_kcal_per_mol": -30.6}
{"reaction": "N=CCC1CC1 + methane (C) = methylcyclopropane (CC1CC1) + CC=N", "type": "exchange of groups with methane", "reaction_enthalpy_kcal_per_mol": 2.9}
{"reaction": "N=CCC1CC1 + hydrogen ([H][H]) = NCCC1CC1", "type": "hydrogenation of the C=N bond", "reaction_enthalpy_kcal_per_mol": -22.4}
{"reaction": "N=CCC1CC1 + chlorine (ClCl) = N=CCC1(Cl)CC1 + hydrogen chloride (Cl)", "type": "chlorination of a saturated carbon", "reaction_enthalpy_kcal_per_mol": -30.1}
{"reaction": "N=CCC1CC1 + chlorine (ClCl) = N=CC(Cl)C1CC1 + hydrogen chloride (Cl)", "type": "chlorination of a saturated carbon", "reaction_enthalpy_kcal_per_mol": -30.1}
{"reaction": "N=CCC1CC1 + methane (C) = C=N + ethylcyclopropane (CCC1CC1)", "type": "exchange of groups with methane", "reaction_enthalpy_kcal_per_mol": 8.2}
{"reaction": "N=CCC1CC1 + hydrogen ([H][H]) = CC(C)CC=N", "type": "opening of the three-membered ring with hydrogen", "reaction_enthalpy_kcal_per_mol": -37.9}
{"reaction": "N=CCC1CC1 + hydrogen ([H][H]) = CCCCC=N", "type": "opening of the three-membered ring with hydrogen", "reaction_enthalpy_kcal_per_mol": -36.2}